Calculated positions (Å), displacements from the relaxed shape (Å), forces (eV/Å, ±0.009) and work on the way back, half of force times distance (eV), distorted molecules. Atoms in the order of the SMILES, hydrogens last

# CC(=O)C(N)=O

atom x y z dx dy dz Fx Fy Fz work
C1 -1.242 -1.533 0.043 -0.197 -0.161 -0.025 17.684 1.323 -5.809 1.776
C2 -0.695 -0.076 0.359 -0.131 -0.103 0.091 4.624 -1.196 -5.009 0.469
O3 -1.187 0.954 0.520 0.009 0.054 -0.302 -4.926 3.582 2.744 0.340
C4 0.811 0.384 -0.405 -0.028 0.046 -0.124 -0.076 -4.146 1.884 0.211
N5 1.263 1.632 -0.221 0.053 0.018 -0.144 -3.160 2.759 2.216 0.218
O6 1.341 -0.601 -0.885 -0.161 -0.083 -0.052 1.009 0.712 -0.997 0.085
H7 -2.009 -1.542 0.453 0.037 -0.067 -0.020 -12.754 -1.419 6.073 0.249
H8 -0.995 -1.719 -1.076 0.030 -0.103 -0.084 -1.276 0.520 1.935 0.127
H9 -0.253 -2.124 0.510 0.105 -0.061 -0.045 -3.115 0.840 -0.752 0.172
H10 0.466 2.249 0.358 -0.109 0.014 -0.034 3.080 -2.131 -2.124 0.147
H11 2.222 2.004 -0.300 0.116 0.075 0.096 -1.092 -0.843 -0.162 0.103

Sum of the work: 3.897 eV. Energy above the relaxed shape: 4.048 eV

# C=CC(=C)P(C)C

atom x y z dx dy dz Fx Fy Fz work
C1 -0.189 2.390 1.220 -0.033 0.016 0.009 2.877 -1.454 1.115 0.054
C2 -1.024 1.617 0.576 0.013 0.001 0.027 -2.744 -0.218 -1.682 0.041
C3 -0.911 0.198 0.215 -0.036 0.004 -0.010 2.272 0.890 0.912 0.044
C4 -1.952 -0.435 -0.284 -0.025 0.046 -0.013 0.004 -1.434 -0.184 0.032
P5 0.756 -0.567 0.597 0.020 0.018 -0.007 -0.620 -0.309 -0.653 0.007
C6 0.505 -2.253 -0.135 -0.005 0.011 -0.040 0.677 -0.406 2.217 0.048
C7 1.768 0.168 -0.790 0.025 0.019 -0.038 -0.410 0.152 1.216 0.027
H8 0.782 1.941 1.594 0.005 -0.032 0.010 -1.190 0.702 -0.367 0.016
H9 -0.369 3.389 1.457 -0.004 -0.026 0.046 -0.346 1.335 0.171 0.013
H10 -1.986 2.050 0.184 -0.017 -0.013 -0.031 0.904 -0.211 0.562 0.015
H11 -2.880 0.070 -0.403 -0.007 0.046 0.024 -0.655 0.165 -0.197 -0.004
H12 -1.858 -1.498 -0.497 0.028 0.033 0.021 -0.407 0.264 -0.159 0.003
H13 0.175 -2.238 -1.127 0.020 0.005 -0.002 -0.548 0.119 -1.552 0.004
H14 1.486 -2.764 -0.093 0.009 0.001 -0.027 -0.474 0.168 0.001 0.002
H15 -0.207 -2.837 0.491 -0.024 0.002 -0.027 0.510 0.379 -0.412 0.000
H16 1.287 -0.022 -1.727 0.008 -0.011 -0.001 -0.103 -0.078 -0.642 0.000
H17 1.829 1.239 -0.599 -0.034 0.020 -0.010 0.114 -0.032 -0.188 0.001
H18 2.758 -0.269 -0.732 0.027 0.042 0.011 0.140 -0.032 -0.156 0.000

Sum of the work: 0.302 eV. Energy above the relaxed shape: 0.302 eV

# O=C1C[C@@H](c2ccc(Cl)cc2)C(=O)N1

atom x y z dx dy dz Fx Fy Fz work
O1 -0.627 -1.464 3.821 0.106 -0.018 0.007 -4.656 -5.134 8.389 0.171
C2 -0.178 -0.882 3.009 0.040 -0.043 0.097 6.773 6.388 -10.926 0.532
C3 0.379 -1.357 1.557 0.050 0.037 -0.055 -2.878 -3.519 1.537 0.179
C4 0.811 -0.082 0.940 -0.076 0.107 0.101 4.718 -2.998 -4.628 0.573
C5 0.500 0.031 -0.500 0.200 0.003 0.032 -7.006 0.325 -3.386 0.754
C6 1.135 0.174 -1.730 0.010 -0.001 -0.088 -0.393 1.420 2.076 0.094
C7 0.393 0.550 -2.990 -0.196 0.156 -0.083 6.850 -2.961 4.136 1.074
C8 -0.890 0.362 -3.032 -0.103 -0.110 0.020 -3.222 2.312 -3.491 -0.004
Cl9 -1.535 0.601 -4.664 -0.070 -0.146 -0.044 -0.427 -0.309 0.081 -0.036
C10 -1.735 0.468 -1.963 -0.103 0.133 -0.006 6.001 -3.027 3.261 0.520
C11 -0.985 0.000 -0.815 0.096 -0.113 -0.111 -3.306 2.770 4.221 0.549
C12 0.648 1.036 1.798 0.048 0.025 0.051 -1.512 -2.587 0.641 0.052
O13 0.899 2.145 1.698 0.036 -0.019 0.167 2.063 7.052 -2.045 0.201
N14 0.141 0.557 2.888 0.167 0.025 0.004 -5.033 -1.440 9.586 0.419
H15 1.242 -2.206 1.620 0.158 -0.063 -0.221 -2.410 1.992 -0.115 0.240
H16 -0.733 -1.832 1.108 -0.254 0.061 0.027 3.544 1.188 0.791 0.403
H17 1.928 -0.181 0.793 -0.044 0.069 0.043 -0.432 0.224 0.879 -0.036
H18 2.190 0.171 -1.449 -0.008 0.049 0.073 0.523 0.310 -1.857 0.062
H19 1.127 0.328 -3.706 -0.103 -0.177 0.062 0.025 0.644 -2.039 0.121
H20 -2.710 0.315 -2.010 -0.009 -0.092 0.080 -4.200 -0.072 -0.155 -0.016
H21 -1.912 0.068 0.302 -0.169 0.054 0.154 3.013 -0.523 -3.066 0.505
H22 -0.271 1.199 3.816 0.040 0.064 0.177 1.965 -2.054 -3.887 0.370

Sum of the work: 6.730 eV. Energy above the relaxed shape: 7.401 eV

# CP(C)c1ccc(-c2ccc(Cl)cc2)[nH]1

atom x y z dx dy dz Fx Fy Fz work
C1 -2.959 2.342 1.962 -0.045 0.020 -0.080 1.390 -0.606 1.150 0.083
P2 -1.545 2.567 0.712 0.106 -0.101 -0.042 -2.739 2.260 -0.365 0.252
C3 -2.685 3.228 -0.782 0.080 0.081 -0.158 -6.171 0.602 9.590 0.980
C4 -1.186 0.952 0.163 0.037 -0.033 -0.089 2.237 1.789 1.240 0.043
C5 -1.808 -0.187 -0.187 0.153 -0.079 -0.020 -6.888 -1.007 -1.409 0.473
C6 -1.038 -1.288 -0.516 0.022 -0.131 -0.057 5.289 8.757 4.856 0.654
C7 0.303 -0.640 -0.006 0.084 0.050 0.205 -1.871 -2.911 -4.266 0.589
C8 1.525 -1.368 -0.418 0.009 -0.019 -0.084 0.724 10.881 11.271 0.573
C9 2.598 -0.772 0.586 -0.010 0.181 0.141 1.728 -18.507 -20.433 3.124
C10 3.937 -1.660 0.187 0.091 -0.090 -0.126 -4.342 8.678 6.712 1.011
C11 3.983 -2.673 -0.594 -0.009 -0.067 0.004 -3.806 -3.381 -5.497 -0.119
Cl12 5.442 -3.364 -0.774 -0.089 0.014 -0.002 3.417 -2.118 -0.546 0.166
C13 2.864 -3.123 -1.524 -0.056 -0.093 -0.149 1.377 4.030 4.437 0.557
C14 1.646 -2.267 -1.263 -0.047 0.129 -0.021 6.126 -8.633 -5.433 0.644
N15 0.217 0.751 0.266 0.121 0.151 0.041 -13.321 -13.680 -5.319 1.948
H16 -2.469 1.853 2.908 -0.037 -0.036 -0.009 -1.077 1.155 -1.550 -0.006
H17 -3.498 3.290 2.194 -0.114 0.030 -0.143 0.714 -0.629 -0.040 0.047
H18 -3.680 1.630 1.579 0.002 -0.006 -0.104 -0.168 -0.157 -0.132 -0.007
H19 -3.205 4.276 -0.273 0.006 0.159 0.129 2.090 -2.419 -2.317 0.335
H20 -3.648 2.544 -0.722 -0.089 0.128 0.055 2.028 1.015 -0.558 0.041
H21 -2.157 3.095 -1.570 0.030 -0.144 -0.029 3.023 0.246 -5.554 -0.108
H22 -3.074 -0.209 -0.271 -0.039 -0.063 -0.026 3.705 0.297 0.216 0.084
H23 -1.246 -2.172 -0.872 0.064 -0.020 -0.088 -0.811 -4.457 -1.513 -0.085
H24 2.675 -0.252 1.239 0.182 -0.083 0.058 0.767 11.512 13.863 0.006
H25 4.697 -1.205 0.840 0.011 0.056 -0.076 0.456 -1.182 -0.813 0.000
H26 3.100 -3.958 -2.195 0.046 -0.124 -0.113 -0.815 0.553 0.191 0.064
H27 0.970 -2.798 -1.771 0.105 -0.094 0.094 -3.847 -0.553 -1.880 0.264
H28 0.867 1.213 0.503 0.008 -0.012 0.090 10.784 8.464 4.094 -0.177

Sum of the work: 11.436 eV. Energy above the relaxed shape: 11.730 eV

# COC[C@@H](CN)CC(F)F

atom x y z dx dy dz Fx Fy Fz work
C1 0.986 -1.872 1.874 0.022 -0.014 -0.079 4.102 -0.300 6.796 0.221
O2 0.783 -0.994 0.962 -0.020 0.083 0.170 0.052 3.135 -6.588 0.430
C3 -0.322 -0.125 0.881 0.020 0.128 0.001 -3.315 -4.596 -0.492 0.328
C4 -0.442 0.663 -0.429 -0.051 0.017 -0.085 3.204 0.965 3.822 0.236
C5 0.804 1.818 -0.196 0.138 0.073 0.061 -9.789 0.736 -10.741 0.976
N6 0.480 2.565 0.817 0.106 -0.085 -0.035 -4.227 5.948 4.228 0.551
C7 -0.248 -0.163 -1.634 -0.039 -0.032 0.012 6.921 -6.076 13.218 -0.042
C8 -0.984 -1.332 -1.718 0.148 -0.024 0.059 -4.843 0.472 -5.483 0.526
F9 -2.358 -0.904 -1.631 0.075 -0.002 0.059 1.256 -0.831 -0.394 -0.036
F10 -0.844 -1.840 -3.108 0.139 0.039 -0.105 -0.211 0.625 3.033 0.162
H11 1.202 -1.223 2.934 0.098 0.004 0.099 -0.069 -1.711 -1.926 0.102
H12 0.141 -2.363 2.173 0.048 0.138 0.053 -2.341 -2.017 0.342 0.186
H13 1.939 -2.606 1.792 0.096 -0.126 -0.019 -2.302 1.906 -0.500 0.226
H14 -1.643 -0.985 1.062 -0.400 -0.109 0.121 3.108 1.800 -0.529 0.752
H15 -0.351 0.329 1.799 -0.053 -0.038 0.020 -0.438 2.022 1.796 0.009
H16 -1.267 1.316 -0.393 0.110 0.196 -0.040 -1.461 0.210 -0.032 0.059
H17 1.533 1.357 0.068 -0.102 0.078 0.139 9.373 -5.695 1.477 0.597
H18 0.672 2.268 -1.388 -0.056 0.017 -0.162 1.465 -0.692 2.979 0.288
H19 1.045 3.363 0.968 -0.115 0.103 -0.061 1.991 0.239 0.479 0.117
H20 -0.335 3.193 0.614 0.075 -0.052 -0.007 -0.047 -1.485 0.216 -0.036
H21 -0.324 0.305 -2.346 0.064 -0.215 0.156 -1.512 8.619 -13.348 2.016
H22 0.880 -0.429 -1.498 0.069 0.081 0.215 -1.720 0.007 -0.783 0.143
H23 -0.948 -2.077 -1.066 0.027 0.006 -0.037 0.805 -3.280 2.430 0.044

Sum of the work: 7.855 eV. Energy above the relaxed shape: 8.144 eV